## Tautomers (computed, isolated molecules, 298.15 K, from a machine-learned potential, ±0.5 kcal/mol)

| tautomer A | tautomer B | ΔH (A to B) (kcal/mol) | ΔG (A to B) (kcal/mol) | B at equilibrium (%) |
| --- | --- | --- | --- | --- |
| CC(O)=CC(Br)CCC1CC1 | CC(=O)CC(Br)CCC1CC1 | -10.4 | -10.8 | >99 |
| C=C(O)CC(Br)CCC1CC1 | CC(=O)CC(Br)CCC1CC1 | -11.9 | -12.1 | >99 |
| C=C(O)CC(Br)CCC1CO1 | CC(=O)CC(Br)CCC1CO1 | -13.5 | -13.7 | >99 |
| CC(O)=CC(Br)CCC1CO1 | CC(=O)CC(Br)CCC1CO1 | -9.1 | -9.0 | >99 |
| CC(O)=CCC(C)Br | CC(=O)CCC(C)Br | -10.8 | -11.3 | >99 |
| C=C(O)CCC(C)Br | CC(=O)CCC(C)Br | -12.1 | -12.7 | >99 |
| CC(O)=CCCC(Br)C(F)(F)F | CC(=O)CCCC(Br)C(F)(F)F | -8.7 | -9.8 | >99 |
| C=C(O)CCCC(Br)C(F)(F)F | CC(=O)CCCC(Br)C(F)(F)F | -11.4 | -12.5 | >99 |
| CC(O)=NCCC(Br)c1ccncc1 | CC(=O)NCCC(Br)c1ccncc1 | -12.0 | -12.4 | >99 |
| C=C(O)NCCC(Br)c1ccncc1 | CC(=O)NCCC(Br)c1ccncc1 | -26.6 | -27.6 | >99 |
| CC(Br)CC=C(O)O | CC(Br)CCC(=O)O | -24.7 | -24.9 | >99 |
| CC(C)C(Br)CC=C(O)O | CC(C)C(Br)CCC(=O)O | -25.6 | -25.0 | >99 |
| CCC(Br)=C(O)OC | CCC(Br)C(=O)OC | -28.2 | -27.5 | >99 |